# Computed conformers (isolated molecules, atoms numbered as in the SMILES, hydrogens last, from a machine-learned potential, ±0.4 kJ/mol)

## C=C[C@H]1c2nc(C=O)oc2[C@H]1C(=O)O[C@@H]1CC[C@H](NC(C)=O)SC1

| conformer | shape | ΔE (kJ/mol) |
| --- | --- | --- |
| 1 | C1-C2-C3-C4 9°; N5-C6-C7-O8 -180°; C10-C11-C12-O13 178°; C11-C12-O14-C15 177°; C12-O14-C15-C16 65°; O14 on C15 equatorial; N19 on C18 axial | 0.00 |
| 2 | C1-C2-C3-C4 3°; N5-C6-C7-O8 -179°; C10-C11-C12-O13 -9°; C11-C12-O14-C15 -176°; C12-O14-C15-C16 -171° | 2.62 |
| 3 | C1-C2-C3-C4 139°; N5-C6-C7-O8 0°; C10-C11-C12-O13 5°; C11-C12-O14-C15 -176°; C12-O14-C15-C16 -163°; O14 on C15 equatorial; N19 on C18 axial | 2.67 |
| 4 | C1-C2-C3-C4 5°; N5-C6-C7-O8 -1°; C10-C11-C12-O13 -4°; C11-C12-O14-C15 -178°; C12-O14-C15-C16 -84°; O14 on C15 equatorial; N19 on C18 axial | 3.61 |
| 5 | C1-C2-C3-C4 5°; N5-C6-C7-O8 0°; C10-C11-C12-O13 -2°; C11-C12-O14-C15 -176°; C12-O14-C15-C16 64°; O14 on C15 equatorial; N19 on C18 axial | 9.90 |

## C=C[C@H]1c2nc(C=O)oc2[C@@H]1C(=O)O[C@H]1CC[C@H](NC(C)=O)SC1

| conformer | shape | ΔE (kJ/mol) |
| --- | --- | --- |
| 1 | C1-C2-C3-C4 10°; N5-C6-C7-O8 180°; C10-C11-C12-O13 -47°; C11-C12-O14-C15 180°; C12-O14-C15-C16 158°; O14 on C15 equatorial; N19 on C18 equatorial | 0.00 |
| 2 | C1-C2-C3-C4 137°; N5-C6-C7-O8 178°; C10-C11-C12-O13 -7°; C11-C12-O14-C15 176°; C12-O14-C15-C16 83°; O14 on C15 equatorial; N19 on C18 equatorial | 0.24 |
| 3 | C1-C2-C3-C4 11°; N5-C6-C7-O8 0°; C10-C11-C12-O13 163°; C11-C12-O14-C15 -176°; C12-O14-C15-C16 81°; O14 on C15 equatorial; N19 on C18 equatorial | 6.42 |
| 4 | C1-C2-C3-C4 137°; N5-C6-C7-O8 0°; C10-C11-C12-O13 -97°; C11-C12-O14-C15 -178°; C12-O14-C15-C16 82°; O14 on C15 equatorial; N19 on C18 equatorial | 10.55 |

## C=C[C@H]1c2nc(N)n(CNC=O)c2[C@H](C(=O)CCC)[C@H]1S

| conformer | shape | ΔE (kJ/mol) |
| --- | --- | --- |
| 1 | C1-C2-C3-C4 9°; N5-C6-N7-H26 -139°; C6-N8-C9-N10 -98°; N8-C9-N10-C11 82°; C9-N10-C11-O12 5°; hydrogen bond N7-H···O12 2.00 Å; hydrogen bond N10-H···O16 2.08 Å | 0.00 |
| 2 | C1-C2-C3-C4 -7°; N5-C6-N7-H26 7°; C6-N8-C9-N10 111°; N8-C9-N10-C11 -76°; C9-N10-C11-O12 -5°; hydrogen bond N7-H···O12 2.16 Å | 4.59 |
| 3 | C1-C2-C3-C4 6°; N5-C6-N7-H26 136°; C6-N8-C9-N10 105°; N8-C9-N10-C11 -78°; C9-N10-C11-O12 -3°; hydrogen bond N7-H···O12 2.03 Å | 19.03 |
| 4 | C1-C2-C3-C4 121°; N5-C6-N7-H26 5°; C6-N8-C9-N10 91°; N8-C9-N10-C11 86°; C9-N10-C11-O12 5° | 19.30 |
| 5 | C1-C2-C3-C4 2°; N5-C6-N7-H26 -11°; C6-N8-C9-N10 -111°; N8-C9-N10-C11 -94°; C9-N10-C11-O12 -8° | 28.93 |

## C=C[C@H]1c2nc(N)n(CNC=O)c2[C@@H](C(=O)CCC)[C@H]1S

| conformer | shape | ΔE (kJ/mol) |
| --- | --- | --- |
| 1 | C1-C2-C3-C4 129°; N5-C6-N7-H26 9°; C6-N8-C9-N10 90°; N8-C9-N10-C11 -88°; C9-N10-C11-O12 -4°; hydrogen bond N7-H···O12 1.99 Å; hydrogen bond N10-H···O16 2.08 Å | 0.00 |
| 2 | C1-C2-C3-C4 135°; N5-C6-N7-H26 10°; C6-N8-C9-N10 89°; N8-C9-N10-C11 -88°; C9-N10-C11-O12 -5°; hydrogen bond N7-H···O12 1.99 Å; hydrogen bond N10-H···O16 2.07 Å | 5.14 |
| 3 | C1-C2-C3-C4 124°; N5-C6-N7-H26 141°; C6-N8-C9-N10 78°; N8-C9-N10-C11 -94°; C9-N10-C11-O12 -6°; hydrogen bond N7-H···O12 2.02 Å; hydrogen bond N10-H···O16 2.06 Å | 18.41 |
| 4 | C1-C2-C3-C4 129°; N5-C6-N7-H26 -3°; C6-N8-C9-N10 -81°; N8-C9-N10-C11 -82°; C9-N10-C11-O12 -7° | 22.67 |
| 5 | C1-C2-C3-C4 129°; N5-C6-N7-H26 -5°; C6-N8-C9-N10 -83°; N8-C9-N10-C11 -83°; C9-N10-C11-O12 -6° | 22.79 |

## C=C[C@H]1c2nc(N)n(CNC=O)c2[C@@H](C(=O)CCC)[C@@H]1S

| conformer | shape | ΔE (kJ/mol) |
| --- | --- | --- |
| 1 | C1-C2-C3-C4 -122°; N5-C6-N7-H26 -134°; C6-N8-C9-N10 -110°; N8-C9-N10-C11 77°; C9-N10-C11-O12 5°; hydrogen bond N7-H···O12 2.12 Å | 0.00 |
| 2 | C1-C2-C3-C4 130°; N5-C6-N7-H26 -7°; C6-N8-C9-N10 -110°; N8-C9-N10-C11 76°; C9-N10-C11-O12 5°; hydrogen bond N7-H···O12 2.15 Å | 4.79 |
| 3 | C1-C2-C3-C4 134°; N5-C6-N7-H26 -6°; C6-N8-C9-N10 -92°; N8-C9-N10-C11 -86°; C9-N10-C11-O12 -5° | 9.50 |
| 4 | C1-C2-C3-C4 136°; N5-C6-N7-H26 -108°; C6-N8-C9-N10 -97°; N8-C9-N10-C11 -78°; C9-N10-C11-O12 -1° | 12.74 |
| 5 | C1-C2-C3-C4 2°; N5-C6-N7-H26 -5°; C6-N8-C9-N10 -89°; N8-C9-N10-C11 -86°; C9-N10-C11-O12 -6° | 13.02 |

## C=C[C@H]1c2ncoc2N[C@H]1[C@H](CC[C@@H]1NCCC[C@H]1OC)OC

| conformer | shape | ΔE (kJ/mol) |
| --- | --- | --- |
| 1 | C1-C2-C3-C4 134°; N9-C10-C11-C12 -61°; C10-C11-C12-C13 113°; C11-C12-C13-C14 -68°; C12-C13-C14-N15 -60°; C13 on C14 equatorial; O20 on C19 equatorial; hydrogen bond N9-H···N15 2.18 Å | 0.00 |
| 2 | C1-C2-C3-C4 118°; N9-C10-C11-C12 -178°; C10-C11-C12-C13 176°; C11-C12-C13-C14 -67°; C12-C13-C14-N15 -62°; C13 on C14 equatorial; O20 on C19 equatorial | 10.87 |
| 3 | C1-C2-C3-C4 -6°; N9-C10-C11-C12 -61°; C10-C11-C12-C13 85°; C11-C12-C13-C14 178°; C12-C13-C14-N15 64°; C13 on C14 equatorial; O20 on C19 equatorial | 12.61 |
| 4 | C1-C2-C3-C4 -9°; N9-C10-C11-C12 -57°; C10-C11-C12-C13 178°; C11-C12-C13-C14 -167°; C12-C13-C14-N15 -64°; C13 on C14 equatorial; O20 on C19 equatorial | 12.96 |
| 5 | C1-C2-C3-C4 7°; N9-C10-C11-C12 -175°; C10-C11-C12-C13 60°; C11-C12-C13-C14 53°; C12-C13-C14-N15 -180°; C13 on C14 axial; O20 on C19 axial | 22.59 |